# Conformers (computed, isolated molecules, atoms numbered as in the SMILES, hydrogens last, ±0.4 kJ/mol)

## C#C/C=C/C(=O)OCc1ccc(F)cc1

| conformer | shape | relative energy (kJ/mol) |
| --- | --- | --- |
| 1 | C3-C4-C5-O6 0°; C4-C5-O7-C8 -178°; C5-O7-C8-C9 85°; O7-C8-C9-C10 -96° | 0.00 |
| 2 | C3-C4-C5-O6 -1°; C4-C5-O7-C8 -177°; C5-O7-C8-C9 84°; O7-C8-C9-C10 -97° | 0.04 |
| 3 | C3-C4-C5-O6 178°; C4-C5-O7-C8 177°; C5-O7-C8-C9 -84°; O7-C8-C9-C10 -82° | 2.71 |
| 4 | C3-C4-C5-O6 0°; C4-C5-O7-C8 -180°; C5-O7-C8-C9 180°; O7-C8-C9-C10 89° | 3.18 |

## C#C/C=C\C(=O)OCc1ccc(F)cc1

| conformer | shape | relative energy (kJ/mol) |
| --- | --- | --- |
| 1 | C3-C4-C5-O6 2°; C4-C5-O7-C8 178°; C5-O7-C8-C9 -85°; O7-C8-C9-C10 -84° | 0.00 |
| 2 | C3-C4-C5-O6 2°; C4-C5-O7-C8 -180°; C5-O7-C8-C9 87°; O7-C8-C9-C10 87° | 0.05 |
| 3 | C3-C4-C5-O6 -4°; C4-C5-O7-C8 -178°; C5-O7-C8-C9 83°; O7-C8-C9-C10 80° | 0.11 |
| 4 | C3-C4-C5-O6 178°; C4-C5-O7-C8 -178°; C5-O7-C8-C9 83°; O7-C8-C9-C10 -99° | 1.97 |
| 5 | C3-C4-C5-O6 -165°; C4-C5-O7-C8 -176°; C5-O7-C8-C9 84°; O7-C8-C9-C10 80° | 2.13 |

## C#CC/C=C/C(=O)OCC(C)=O

| conformer | shape | relative energy (kJ/mol) |
| --- | --- | --- |
| 1 | C2-C3-C4-C5 1°; C4-C5-C6-O7 1°; C5-C6-O8-C9 179°; C6-O8-C9-C10 82°; O8-C9-C10-C11 0° | 0.00 |
| 2 | C2-C3-C4-C5 -1°; C4-C5-C6-O7 -2°; C5-C6-O8-C9 -176°; C6-O8-C9-C10 72°; O8-C9-C10-C11 -171° | 0.05 |
| 3 | C2-C3-C4-C5 1°; C4-C5-C6-O7 -175°; C5-C6-O8-C9 -175°; C6-O8-C9-C10 72°; O8-C9-C10-C11 -170° | 2.68 |
| 4 | C2-C3-C4-C5 125°; C4-C5-C6-O7 0°; C5-C6-O8-C9 176°; C6-O8-C9-C10 -72°; O8-C9-C10-C11 171° | 3.96 |
| 5 | C2-C3-C4-C5 124°; C4-C5-C6-O7 -177°; C5-C6-O8-C9 -175°; C6-O8-C9-C10 71°; O8-C9-C10-C11 -170° | 5.73 |

## C#CC/C=C\C(=O)OCC(C)=O

| conformer | shape | relative energy (kJ/mol) |
| --- | --- | --- |
| 1 | C2-C3-C4-C5 -176°; C4-C5-C6-O7 -4°; C5-C6-O8-C9 -176°; C6-O8-C9-C10 71°; O8-C9-C10-C11 -171° | 0.00 |
| 2 | C2-C3-C4-C5 142°; C4-C5-C6-O7 7°; C5-C6-O8-C9 -176°; C6-O8-C9-C10 71°; O8-C9-C10-C11 -170° | 0.26 |
| 3 | C2-C3-C4-C5 149°; C4-C5-C6-O7 6°; C5-C6-O8-C9 178°; C6-O8-C9-C10 77°; O8-C9-C10-C11 8° | 1.61 |
| 4 | C2-C3-C4-C5 137°; C4-C5-C6-O7 7°; C5-C6-O8-C9 178°; C6-O8-C9-C10 80°; O8-C9-C10-C11 3° | 1.70 |

## C#CC/C=C/C(=O)OC[C@@H]1CO1

| conformer | shape | relative energy (kJ/mol) |
| --- | --- | --- |
| 1 | C2-C3-C4-C5 2°; C4-C5-C6-O7 2°; C5-C6-O8-C9 180°; C6-O8-C9-C10 80°; O8-C9-C10-C11 148° | 0.00 |
| 2 | C2-C3-C4-C5 0°; C4-C5-C6-O7 0°; C5-C6-O8-C9 -180°; C6-O8-C9-C10 179°; O8-C9-C10-C11 153° | 0.76 |
| 3 | C2-C3-C4-C5 0°; C4-C5-C6-O7 180°; C5-C6-O8-C9 -179°; C6-O8-C9-C10 85°; O8-C9-C10-C11 -102° | 2.83 |
| 4 | C2-C3-C4-C5 0°; C4-C5-C6-O7 178°; C5-C6-O8-C9 179°; C6-O8-C9-C10 178°; O8-C9-C10-C11 150° | 2.96 |
| 5 | C2-C3-C4-C5 0°; C4-C5-C6-O7 1°; C5-C6-O8-C9 -179°; C6-O8-C9-C10 179°; O8-C9-C10-C11 17° | 3.15 |

## C#CC/C=C\C(=O)OC[C@@H]1CO1

| conformer | shape | relative energy (kJ/mol) |
| --- | --- | --- |
| 1 | C2-C3-C4-C5 138°; C4-C5-C6-O7 8°; C5-C6-O8-C9 179°; C6-O8-C9-C10 80°; O8-C9-C10-C11 148° | 0.00 |
| 2 | C2-C3-C4-C5 -140°; C4-C5-C6-O7 -8°; C5-C6-O8-C9 -179°; C6-O8-C9-C10 86°; O8-C9-C10-C11 -101° | 0.00 |
| 3 | C2-C3-C4-C5 -142°; C4-C5-C6-O7 -6°; C5-C6-O8-C9 180°; C6-O8-C9-C10 81°; O8-C9-C10-C11 147° | 0.01 |
| 4 | C2-C3-C4-C5 138°; C4-C5-C6-O7 8°; C5-C6-O8-C9 180°; C6-O8-C9-C10 88°; O8-C9-C10-C11 -100° | 0.38 |
| 5 | C2-C3-C4-C5 140°; C4-C5-C6-O7 9°; C5-C6-O8-C9 179°; C6-O8-C9-C10 -179°; O8-C9-C10-C11 149° | 0.78 |